## Conformers, computed (isolated molecules, atoms numbered as in the SMILES, hydrogens last, ±0.1 kcal/mol)

### N#Cc1cccc(C(=O)CC=O)c1

conformer: shape | relative energy (kcal/mol)
1: C6-C7-C8-O9 168°; C7-C8-C10-C11 83°; C8-C10-C11-O12 -111° | 0.00
2: C6-C7-C8-O9 -9°; C7-C8-C10-C11 83°; C8-C10-C11-O12 -111° | 0.17
3: C6-C7-C8-O9 0°; C7-C8-C10-C11 -179°; C8-C10-C11-O12 -127° | 0.54
4: C6-C7-C8-O9 -1°; C7-C8-C10-C11 76°; C8-C10-C11-O12 -5° | 0.74
5: C6-C7-C8-O9 -180°; C7-C8-C10-C11 179°; C8-C10-C11-O12 130° | 0.79

### NCCC(=O)C(=O)CN

1: H10-N1-C2-C3 -67°; N1-C2-C3-C4 -41°; C2-C3-C4-O5 132°; C3-C4-C6-O7 -32°; C4-C6-C8-N9 180° | 0.00
2: H10-N1-C2-C3 -167°; N1-C2-C3-C4 -66°; C2-C3-C4-O5 -3°; C3-C4-C6-O7 -1°; C4-C6-C8-N9 -168° | 0.60
3: H10-N1-C2-C3 167°; N1-C2-C3-C4 66°; C2-C3-C4-O5 2°; C3-C4-C6-O7 -8°; C4-C6-C8-N9 -169° | 0.68
4: H10-N1-C2-C3 -177°; N1-C2-C3-C4 42°; C2-C3-C4-O5 -127°; C3-C4-C6-O7 24°; C4-C6-C8-N9 -169° | 0.87
5: H10-N1-C2-C3 67°; N1-C2-C3-C4 175°; C2-C3-C4-O5 -6°; C3-C4-C6-O7 -6°; C4-C6-C8-N9 178° | 1.46

### O=CC=C=CCB(O)O

1: O1-C2-C3-C4 -180°; C4-C5-C6-B7 100°; C5-C6-B7-O8 159°; C6-B7-O8-H15 177°; C6-B7-O9-H16 1° | 0.00
2: O1-C2-C3-C4 180°; C4-C5-C6-B7 126°; C5-C6-B7-O8 28°; C6-B7-O8-H15 178°; C6-B7-O9-H16 3° | 0.84
3: O1-C2-C3-C4 -180°; C4-C5-C6-B7 -101°; C5-C6-B7-O8 -161°; C6-B7-O8-H15 2°; C6-B7-O9-H16 -1° | 2.42
4: O1-C2-C3-C4 -180°; C4-C5-C6-B7 103°; C5-C6-B7-O8 -19°; C6-B7-O8-H15 1°; C6-B7-O9-H16 -2° | 2.49
5: O1-C2-C3-C4 2°; C4-C5-C6-B7 121°; C5-C6-B7-O8 31°; C6-B7-O8-H15 180°; C6-B7-O9-H16 -178° | 6.08

### CS(=O)(=O)[C@@]12CCS[C@@]1(CO)CCO2

1: C1-S2-C5-C6 87°; S8-C9-C10-O11 68°; C9-C10-O11-H24 -59° | 0.00
2: C1-S2-C5-C6 90°; S8-C9-C10-O11 -175°; C9-C10-O11-H24 56°; hydrogen bond O11-H···O14 2.16 Å | 0.82
3: C1-S2-C5-C6 84°; S8-C9-C10-O11 -35°; C9-C10-O11-H24 59° | 0.89
4: C1-S2-C5-C6 90°; S8-C9-C10-O11 -174°; C9-C10-O11-H24 -168° | 3.53

### CC(C)c1nncc([N+](=O)[O-])n1

1: C1-C2-C4-N5 118°; C7-C8-N9-O10 0° | 0.00
2: C1-C2-C4-N5 61°; C7-C8-N9-O10 0° | 0.65

### C=Cc1ncccc1[N+](=O)[O-]

1: C1-C2-C3-N4 5°; C7-C8-N9-O10 37° | 0.00
2: C1-C2-C3-N4 145°; C7-C8-N9-O10 -56° | 2.77